Calculated bonds broken and formed (gas phase, 298.15 K, bond dissociation enthalpies in kJ/mol, ±2 kJ/mol)

CC=CC(=O)CN(C)C + hydrogen ([H][H]) → CC=CC=O + trimethylamine (CN(C)C); broken C-C in CC=CC(=O)CN(C)C 309.6, H-H in hydrogen ([H][H]) 435.4; formed C-H in CC=CC=O 377.4, C-H in trimethylamine (CN(C)C) 386.8; ΔH 745.0 - 764.2 = -19.2 kJ/mol

N#CC(O)(O)CCO + hydrogen ([H][H]) → N#CC(O)CCO + water (O); broken C-O in N#CC(O)(O)CCO 369.1, H-H in hydrogen ([H][H]) 435.4; formed C-H in N#CC(O)CCO 358.9, O-H in water (O) 496.4; ΔH 804.5 - 855.3 = -50.8 kJ/mol